**Computed proton affinity by substituent (gas phase, 298.15 K, from a machine-learned potential, ±3 kJ/mol)**

substituent,molecule,product,proton affinity (kJ/mol)
hydroxy,CN(C)C(N)C(=O)OCO,CN(C)C(N)C(=[OH+])OCO,869.2
hydroxymethyl,CN(C)C(N)C(=O)OCCO,CN(C)C(N)C(=[OH+])OCCO,889.2
phenyl,CN(C)C(N)C(=O)OCc1ccccc1,CN(C)C(N)C(=[OH+])OCc1ccccc1,895.1
cyclopropyl,CN(C)C(N)C(=O)OCC1CC1,CN(C)C(N)C(=[OH+])OCC1CC1,895.3
benzyl,CN(C)C(N)C(=O)OCCc1ccccc1,CN(C)C(N)C(=[OH+])OCCc1ccccc1,906.6